Computed forces (±0.00018 hartree/bohr), one bond to hydrogen stretched or pressed. Atoms in the order of the SMILES, hydrogens last

molecule	bond	relaxed length (bohr)	length (bohr)	force on H, away from its neighbour (hartree/bohr)	energy above the relaxed shape (hartree)
CC(C)[C@H]1C(=O)N[C@@H]1Oc1ccccc1	C12–H27	2.042	1.880	0.0755	0.0057
CC(C)(C)OC(=O)CC(=O)O	C3–H17	2.059	1.893	0.0730	0.0055
O=C(Cc1ccccc1)[C@H](O)CO	C12–H23	2.057	1.892	0.0728	0.0055